Calculated conformers (gas phase, atoms numbered as in the SMILES, hydrogens last, ±0.4 kJ/mol)

C1CC[C@@H]2[C@@H](C1)CCCO[C@H]1SCSC[C@H]21

conformer: shape, relative energy (kJ/mol)
1: C16 on C4 equatorial; C7 on C5 equatorial; O10 on C11 equatorial; C4 on C16 equatorial, 0.00
2: differs in other angles, 7.84
3: differs in other angles, 20.79
4: differs in other angles, 28.65

C1CC[C@@H]2[C@H](C1)CCCO[C@@H]1SCSC[C@@H]21

1: differs in other angles, 0.00
2: differs in other angles, 13.97
3: differs in other angles, 28.14
4: differs in other angles, 32.60

C1CC[C@@H]2[C@@H](C1)CCN2C[C@H]1CC[C@@]23CC[C@H]2CS[C@@H]13

1: C8-N9-C10-C11 -71°; N9-C10-C11-C12 -175°; N9 on C4 equatorial; C7 on C5 equatorial, 0.00
2: C8-N9-C10-C11 -148°; N9-C10-C11-C12 66°; N9 on C4 equatorial; C7 on C5 equatorial, 10.95
3: C8-N9-C10-C11 -70°; N9-C10-C11-C12 -174°, 22.33
4: C8-N9-C10-C11 69°; N9-C10-C11-C12 66°; N9 on C4 equatorial; C7 on C5 equatorial, 26.31